## Conformers, calculated (gas phase, atoms numbered as in the SMILES, hydrogens last, ±0.4 kJ/mol)

### O=[N+]([O-])[C@@H]1C[C@@H](F)N[C@H](O[C@H]2CC[C@H]2OCF)C1

| conformer | shape | ΔE (kJ/mol) |
| --- | --- | --- |
| 1 | O1-N2-C4-C5 -150°; N8-C9-O10-C11 122°; C9-O10-C11-C12 -175°; C13-C14-O15-C16 -151°; C14-O15-C16-F17 -64°; N2 on C4 equatorial; F7 on C6 axial; O10 on C9 equatorial; hydrogen bond N8-H···O15 2.27 Å | 0.00 |
| 2 | O1-N2-C4-C5 55°; N8-C9-O10-C11 121°; C9-O10-C11-C12 -174°; C13-C14-O15-C16 -151°; C14-O15-C16-F17 -64°; N2 on C4 equatorial; F7 on C6 axial; O10 on C9 equatorial; hydrogen bond N8-H···O15 2.24 Å | 0.36 |
| 3 | O1-N2-C4-C5 40°; N8-C9-O10-C11 119°; C9-O10-C11-C12 179°; C13-C14-O15-C16 -70°; C14-O15-C16-F17 -70°; N2 on C4 equatorial; F7 on C6 axial; O10 on C9 equatorial; hydrogen bond N8-H···O15 2.18 Å | 3.58 |
| 4 | O1-N2-C4-C5 46°; N8-C9-O10-C11 85°; C9-O10-C11-C12 84°; C13-C14-O15-C16 167°; C14-O15-C16-F17 68°; N2 on C4 equatorial; F7 on C6 axial; O10 on C9 equatorial | 11.03 |
| 5 | O1-N2-C4-C5 38°; N8-C9-O10-C11 119°; C9-O10-C11-C12 179°; C13-C14-O15-C16 -69°; C14-O15-C16-F17 164°; N2 on C4 equatorial; F7 on C6 axial; O10 on C9 equatorial; hydrogen bond N8-H···O15 2.15 Å | 17.28 |

### O=[N+]([O-])[C@@H]1C[C@@H](O)S[C@@H]1OCc1ccccc1

| conformer | shape | ΔE (kJ/mol) |
| --- | --- | --- |
| 1 | O1-N2-C4-C5 0°; C5-C6-O7-H22 164°; S8-C9-O10-C11 73°; C9-O10-C11-C12 62°; O10-C11-C12-C13 -130° | 0.00 |
| 2 | O1-N2-C4-C5 0°; C5-C6-O7-H22 166°; S8-C9-O10-C11 76°; C9-O10-C11-C12 173°; O10-C11-C12-C13 -45° | 4.86 |
| 3 | O1-N2-C4-C5 178°; C5-C6-O7-H22 164°; S8-C9-O10-C11 75°; C9-O10-C11-C12 171°; O10-C11-C12-C13 -60° | 5.11 |
| 4 | O1-N2-C4-C5 -2°; C5-C6-O7-H22 165°; S8-C9-O10-C11 75°; C9-O10-C11-C12 176°; O10-C11-C12-C13 100° | 5.79 |
| 5 | O1-N2-C4-C5 -5°; C5-C6-O7-H22 163°; S8-C9-O10-C11 118°; C9-O10-C11-C12 -64°; O10-C11-C12-C13 133° | 7.07 |